A relaxed molecule, calculated positions (Å). Atoms in no particular order

atom  x (Å)   y (Å)   z (Å)
C1    -1.124  0.391   0.351
C2    -0.206  -1.558  -0.602
C3    1.387   0.254   -0.133
H4    1.414   1.159   -0.736
C5    -0.004  -0.335  -0.138
H6    1.685   0.507   0.883
C7    -2.043  1.048   0.776
H8    2.109   -0.452  -0.537
H9    -2.857  1.619   1.149
O10   -0.360  -2.632  -1.014

SMILES: C#CC(C)=C=O